# Bond dissociation enthalpies, computed (gas phase, 298.15 K, ±0.5 kcal/mol)

## CSC1CCCC1S(C)(=O)=O

bond: radicals formed, bond dissociation enthalpy (kcal/mol)
C-H: [CH2]S(=O)(=O)C1CCCC1SC + hydrogen atom ([H]), 104.6
C-H: CSC1C[CH]CC1S(C)(=O)=O + hydrogen atom ([H]), 98.5
C-H: CSC1[CH]CCC1S(C)(=O)=O + hydrogen atom ([H]), 97.8
C-H: CSC1CC[CH]C1S(C)(=O)=O + hydrogen atom ([H]), 97.7
C-H: CSC1CCC[C]1S(C)(=O)=O + hydrogen atom ([H]), 95.2
C-H: [CH2]SC1CCCC1S(C)(=O)=O + hydrogen atom ([H]), 93.4
C-H: CS[C]1CCCC1S(C)(=O)=O + hydrogen atom ([H]), 89.5
C-S: methyl radical ([CH3]) + CS(=O)(=O)C1CCCC1[S], 74.5
C-S: CSC1CCCC1[S](=O)=O + methyl radical ([CH3]), 71.1
C-S: C[S] + CS(=O)(=O)C1[CH]CCC1, 71.0
C-S: CSC1[CH]CCC1 + C[S](=O)=O, 70.8

## COC(O)CCCO

O-H: COC([O])CCCO + hydrogen atom ([H]), 106.3
O-H: COC(O)CCC[O] + hydrogen atom ([H]), 106.0
C-O: CO[CH]CCCO + hydroxyl radical ([OH]), 99.3
C-H: COC(O)C[CH]CO + hydrogen atom ([H]), 98.6
C-H: [CH2]OC(O)CCCO + hydrogen atom ([H]), 98.4
C-H: COC(O)[CH]CCO + hydrogen atom ([H]), 97.7
C-H: CO[C](O)CCCO + hydrogen atom ([H]), 96.3
C-O: [CH2]CCC(O)OC + hydroxyl radical ([OH]), 95.6
C-H: COC(O)CC[CH]O + hydrogen atom ([H]), 94.6
C-C: [CH2]C(O)OC + [CH2]CO, 92.2
C-O: methoxy radical (C[O]) + O[CH]CCCO, 91.4
C-C: CO[CH]O + [CH2]CCO, 90.8
C-C: [CH2]CC(O)OC + [CH2]O, 87.5
C-O: methyl radical ([CH3]) + [O]C(O)CCCO, 83.4

## NC12CCC1CC(OC(F)(F)F)N2

C-F: NC12CCC1CC(O[C](F)F)N2 + fluorine atom ([F]), 128.1
C-O: NC12CCC1CC([O])N2 + F[C](F)F, 105.3
C-H: NC12CC[C]1CC(OC(F)(F)F)N2 + hydrogen atom ([H]), 103.3
N-H: NC12CCC1CC(OC(F)(F)F)[N]2 + hydrogen atom ([H]), 101.4
N-H: [NH]C12CCC1CC(OC(F)(F)F)N2 + hydrogen atom ([H]), 101.2
C-H: NC12[CH]CC1CC(OC(F)(F)F)N2 + hydrogen atom ([H]), 100.2
C-H: NC12C[CH]C1CC(OC(F)(F)F)N2 + hydrogen atom ([H]), 99.9
C-H: NC12CCC1[CH]C(OC(F)(F)F)N2 + hydrogen atom ([H]), 99.3
C-O: NC12CCC1C[CH]N2 + [O]C(F)(F)F, 98.6
C-H: NC12CCC1C[C](OC(F)(F)F)N2 + hydrogen atom ([H]), 96.5
C-N: amino radical ([NH2]) + FC(F)(F)OC1CC2CC[C]2N1, 91.9